Computed conformers (isolated molecules, atoms numbered as in the SMILES, hydrogens last, from a machine-learned potential, ±0.4 kJ/mol)

**CN(CC(F)F)C(=O)C[C@H]1CO1**

conformer: shape | relative energy (kJ/mol)
- 1: C1-N2-C3-C4 -95°; N2-C3-C4-F5 61°; C1-N2-C7-O8 177°; N2-C7-C9-C10 -88°; C7-C9-C10-C11 -22° | 0.00
- 2: C1-N2-C3-C4 -97°; N2-C3-C4-F5 63°; C1-N2-C7-O8 174°; N2-C7-C9-C10 91°; C7-C9-C10-C11 -158° | 0.05
- 3: C1-N2-C3-C4 -92°; N2-C3-C4-F5 61°; C1-N2-C7-O8 171°; N2-C7-C9-C10 -179°; C7-C9-C10-C11 95° | 1.57
- 4: C1-N2-C3-C4 -69°; N2-C3-C4-F5 67°; C1-N2-C7-O8 4°; N2-C7-C9-C10 -96°; C7-C9-C10-C11 -27° | 3.01
- 5: C1-N2-C3-C4 -91°; N2-C3-C4-F5 61°; C1-N2-C7-O8 173°; N2-C7-C9-C10 169°; C7-C9-C10-C11 -155° | 3.87

**COC(=S)CCC#N**

- 1: C1-O2-C3-S4 0°; O2-C3-C5-C6 -156°; C3-C5-C6-C7 68° | 0.00
- 2: C1-O2-C3-S4 0°; O2-C3-C5-C6 -79°; C3-C5-C6-C7 178° | 2.30
- 3: C1-O2-C3-S4 -178°; O2-C3-C5-C6 -179°; C3-C5-C6-C7 -179° | 31.34